# Bond strengths of CC(=O)Cc1cccc(NC(C)=O)c1 (computed, isolated molecules, 298.15 K, ±0.6 kcal/mol)

bond	radicals formed	bond dissociation enthalpy (kcal/mol)
C-H	CC(=O)Cc1[c]c(NC(C)=O)ccc1 + hydrogen atom, [H]	113.7
C-H	CC(=O)Cc1[c]ccc(NC(C)=O)c1 + hydrogen atom, [H]	113.5
C-H	CC(=O)Cc1cc[c]c(NC(C)=O)c1 + hydrogen atom, [H]	113.3
C-H	CC(=O)Cc1c[c]cc(NC(C)=O)c1 + hydrogen atom, [H]	112.6
C-N	CC(=O)Cc1c[c]ccc1 + CC([NH])=O	110.2
C-H	[CH2]C(=O)Nc1cccc(CC(C)=O)c1 + hydrogen atom, [H]	97.9
C-C	[CH2]C(C)=O + CC(=O)Nc1c[c]ccc1	97.5
C-H	[CH2]C(=O)Cc1cccc(NC(C)=O)c1 + hydrogen atom, [H]	96.4
N-H	CC(=O)Cc1cccc([N]C(C)=O)c1 + hydrogen atom, [H]	96.3
C-C	CC(=O)Cc1cccc(N[C]=O)c1 + methyl radical, [CH3]	88.1
C-C	methyl radical, [CH3] + CC(=O)Nc1cccc(C[C]=O)c1	85.2
C-H	CC(=O)[CH]c1cccc(NC(C)=O)c1 + hydrogen atom, [H]	83.4
C-N	CC(=O)Cc1cccc([NH])c1 + acetyl radical, C[C]=O	83.3
C-C	acetyl radical, C[C]=O + [CH2]c1cccc(NC(C)=O)c1	71.8